# Geometry of CSC/C(=N/O)c1ccc(C#N)cc1, C10H10N2OS, computed (isolated molecules, Å, at the energy minimum)

Rotational constants (GHz): 1.074, 0.339, 0.302

24
CSC/C(=N/O)c1ccc(C#N)cc1
C 0.6913 -1.9667 2.7782
S -0.4709 -0.5923 2.7702
C 0.6333 0.7070 2.1613
C 1.0937 0.4455 0.7601
N 2.3444 0.1860 0.6439
O 2.7264 -0.0598 -0.6802
C 0.1038 0.4607 -0.3428
C 0.0012 -0.6099 -1.2329
C -0.9538 -0.5994 -2.2360
C -1.8127 0.4939 -2.3650
C -2.7955 0.5100 -3.4097
N -3.5866 0.5203 -4.2555
C -1.7174 1.5693 -1.4822
C -0.7673 1.5429 -0.4725
H 0.1468 -2.8329 3.1455
H 1.0603 -2.1751 1.7765
H 1.5282 -1.7594 3.4414
H 1.4990 0.7998 2.8143
H 0.0509 1.6262 2.2165
H 3.6752 -0.1765 -0.5942
H 0.6719 -1.4498 -1.1373
H -1.0387 -1.4293 -2.9219
H -2.3848 2.4116 -1.5882
H -0.6987 2.3778 0.2105